## Conformers, calculated (gas phase, atoms numbered as in the SMILES, hydrogens last, from a machine-learned potential, ±0.1 kcal/mol)

### N[C@@]1(C(F)F)CSN(CO)C1

conformer,shape,ΔE (kcal/mol)
1,H12-N1-C2-C3 65°; N1-C2-C3-F4 59°; S7-N8-C9-O10 -60°; N8-C9-O10-H19 78°,0.00
2,H12-N1-C2-C3 -173°; N1-C2-C3-F4 -66°; S7-N8-C9-O10 -62°; N8-C9-O10-H19 74°,1.88
3,H12-N1-C2-C3 62°; N1-C2-C3-F4 62°; S7-N8-C9-O10 -63°; N8-C9-O10-H19 82°,1.99
4,H12-N1-C2-C3 169°; N1-C2-C3-F4 64°; S7-N8-C9-O10 -65°; N8-C9-O10-H19 64°,2.06
5,H12-N1-C2-C3 169°; N1-C2-C3-F4 65°; S7-N8-C9-O10 172°; N8-C9-O10-H19 -60°,3.72

### O=Cc1ccncc1C(=O)O

conformer,shape,ΔE (kcal/mol)
1,O1-C2-C3-C4 -18°; C7-C8-C9-O10 161°; C8-C9-O11-H16 178°,0.00
2,O1-C2-C3-C4 -16°; C7-C8-C9-O10 -22°; C8-C9-O11-H16 -178°,1.19
3,O1-C2-C3-C4 179°; C7-C8-C9-O10 0°; C8-C9-O11-H16 0°; hydrogen bond O11-H···O1 1.62 Å,2.60
4,O1-C2-C3-C4 -155°; C7-C8-C9-O10 50°; C8-C9-O11-H16 -179°,3.02
5,O1-C2-C3-C4 11°; C7-C8-C9-O10 53°; C8-C9-O11-H16 7°,7.30

### C[C@@]1(C(F)(F)F)C[C@@H](CO)[C@@H]1Cl

conformer,shape,ΔE (kcal/mol)
1,C1-C2-C3-F4 -56°; C7-C8-C9-O10 51°; C8-C9-O10-H21 177°,0.00
2,C1-C2-C3-F4 63°; C7-C8-C9-O10 177°; C8-C9-O10-H21 -48°,1.73
3,C1-C2-C3-F4 63°; C7-C8-C9-O10 -66°; C8-C9-O10-H21 -66°,1.88
4,C1-C2-C3-F4 63°; C7-C8-C9-O10 -68°; C8-C9-O10-H21 -176°,1.90
5,C1-C2-C3-F4 63°; C7-C8-C9-O10 172°; C8-C9-O10-H21 179°,2.72

### C[C@@]1(C(F)(F)F)C[C@H](CO)[C@@H]1Cl

conformer,shape,ΔE (kcal/mol)
1,C1-C2-C3-F4 -58°; C7-C8-C9-O10 180°; C8-C9-O10-H21 72°,0.00
2,C1-C2-C3-F4 174°; C7-C8-C9-O10 -36°; C8-C9-O10-H21 -68°,1.04
3,C1-C2-C3-F4 -58°; C7-C8-C9-O10 69°; C8-C9-O10-H21 -175°,1.45
4,C1-C2-C3-F4 52°; C7-C8-C9-O10 178°; C8-C9-O10-H21 166°,1.89
5,C1-C2-C3-F4 180°; C7-C8-C9-O10 71°; C8-C9-O10-H21 -76°,2.10

### C[C@@]1(C(F)(F)F)C[C@H](CO)[C@H]1Cl

conformer,shape,ΔE (kcal/mol)
1,C1-C2-C3-F4 180°; C7-C8-C9-O10 -51°; C8-C9-O10-H21 -177°,0.00
2,C1-C2-C3-F4 -60°; C7-C8-C9-O10 -54°; C8-C9-O10-H21 78°,0.70
3,C1-C2-C3-F4 -180°; C7-C8-C9-O10 70°; C8-C9-O10-H21 179°,0.93
4,C1-C2-C3-F4 60°; C7-C8-C9-O10 67°; C8-C9-O10-H21 70°,1.28
5,C1-C2-C3-F4 -180°; C7-C8-C9-O10 -174°; C8-C9-O10-H21 177°,1.75

### NCCC(=O)Cc1ccc(Cl)cc1

conformer,shape,ΔE (kcal/mol)
1,H14-N1-C2-C3 -168°; N1-C2-C3-C4 -65°; C2-C3-C4-O5 -8°; C3-C4-C6-C7 61°; C4-C6-C7-C8 70°,0.00
2,H14-N1-C2-C3 -73°; N1-C2-C3-C4 66°; C2-C3-C4-O5 5°; C3-C4-C6-C7 80°; C4-C6-C7-C8 63°,0.05
3,H14-N1-C2-C3 168°; N1-C2-C3-C4 64°; C2-C3-C4-O5 8°; C3-C4-C6-C7 -179°; C4-C6-C7-C8 91°,0.75
4,H14-N1-C2-C3 -58°; N1-C2-C3-C4 -66°; C2-C3-C4-O5 2°; C3-C4-C6-C7 79°; C4-C6-C7-C8 -116°,0.80
5,H14-N1-C2-C3 60°; N1-C2-C3-C4 52°; C2-C3-C4-O5 -133°; C3-C4-C6-C7 60°; C4-C6-C7-C8 58°,1.11